Acidities of CSCCS(C)=O (calculated, isolated molecules, 298.15 K, machine-learned potential, ±1.8 kJ/mol)

ion formed: atom, deprotonation enthalpy (kJ/mol)
CSC[CH-]S(C)=O: C, 1534
[CH2-]S(=O)CCSC: C, 1549